# Enthalpies of isomers, computed (isolated molecules, 298.15 K)

## C3H5F3O2 (±0.4 kcal/mol)

isomer: ΔH relative to the lowest isomer listed (kcal/mol)
C[C@H](O)OC(F)(F)F: 0.0
OC(O)CC(F)(F)F: 0.7

## C7H4F3NO2 (±0.6 kcal/mol)

O=C(O)c1cc(C(F)(F)F)ccn1: 0.0
O=C(O)c1ccc(C(F)(F)F)nc1: 0.8
C#CCc1cc(OC(F)(F)F)on1: 91.4

## C8H8O3 (±0.2 kcal/mol)

O[C@H]1O[C@H]1Oc1ccccc1: 0.0
O[C@H]1O[C@@H]1Oc1ccccc1: 1.8

## C7H13NO3 (±0.2 kcal/mol)

NC[C@@H]1C[C@](CO)(C(=O)O)C1: 0.0
NC[C@@H]1C[C@@](CO)(C(=O)O)C1: 2.8